Computed conformers of CN[C@H](C(N)=O)c1nnn(COc2nnno2)n1 (gas phase, atoms numbered as in the SMILES, hydrogens last, ±0.4 kJ/mol)

| conformer | shape | ΔE (kJ/mol) |
| --- | --- | --- |
| 1 | C1-N2-C3-C4 -167°; N2-C3-C4-N5 25°; C3-C4-N5-H24 179°; N2-C3-C7-N8 48°; N9-N10-C11-O12 -93° | 0.00 |
| 2 | C1-N2-C3-C4 -167°; N2-C3-C4-N5 25°; C3-C4-N5-H24 -6°; N2-C3-C7-N8 46°; N9-N10-C11-O12 -97° | 1.60 |
| 3 | C1-N2-C3-C4 -169°; N2-C3-C4-N5 28°; C3-C4-N5-H24 -180°; N2-C3-C7-N8 -133°; N9-N10-C11-O12 -103° | 5.15 |
| 4 | C1-N2-C3-C4 -71°; N2-C3-C4-N5 167°; C3-C4-N5-H24 17°; N2-C3-C7-N8 -159°; N9-N10-C11-O12 -93° | 7.32 |
| 5 | C1-N2-C3-C4 -150°; N2-C3-C4-N5 -164°; C3-C4-N5-H24 -177°; N2-C3-C7-N8 -176°; N9-N10-C11-O12 -92°; hydrogen bond N2-H···O6 2.10 Å; hydrogen bond N5-H···N8 2.11 Å | 7.48 |